Geometry and vibrations (computed, isolated molecules, Å, at the energy minimum)

**C=C/C=C\CC1CC1, C8H12**

Harmonic vibrations (cm^-1): 27, 74, 120, 180, 199, 315, 347, 410, 467, 611, 656, 776, 798, 820, 844, 902, 911, 922, 945, 986, 1002, 1027, 1042, 1048, 1075, 1127, 1144, 1192, 1203, 1227, 1262, 1290, 1307, 1333, 1400, 1416, 1473, 1477, 1490, 1518, 1642, 1702, 3023, 3091, 3140, 3141, 3146, 3148, 3161, 3162, 3179, 3227, 3240, 3244
Zero-point energy: 111.0 kcal/mol
Entropy at 298.15 K (vibrations below 60 cm^-1 counted as 60): 385.1 J/(mol K)
Rotational constants (GHz): 6.577, 0.806, 0.762

20
C=C/C=C\CC1CC1 C8H12
H 2.3064 0.8232 -0.2216
H 0.4336 1.1151 0.6493
C -0.1971 0.0571 -1.1117
H -3.0751 -0.1904 0.4720
C -1.8811 0.0285 2.3325
H -2.7407 -1.7629 1.3256
C -0.9919 -0.3885 1.1990
C 3.4358 0.1307 -1.8362
H 4.3802 0.4469 -1.4199
C 0.9940 -0.0852 -1.7138
H -0.3143 -1.2087 1.3961
H -1.7833 -0.4861 3.2756
H -2.1273 1.0776 2.4097
H -1.0712 -0.3232 -1.6287
C -2.4521 -0.7356 1.1667
C -0.4615 0.6495 0.2382
H 1.0201 -0.5604 -2.6883
H 3.4537 -0.3601 -2.8003
H -1.2114 1.4406 0.1413
C 2.2830 0.3319 -1.1855

**C=C/C=C\CC1CCC1, C9H14**

Harmonic vibrations (cm^-1): 28, 63, 121, 138, 158, 243, 304, 371, 406, 449, 600, 620, 676, 765, 786, 818, 892, 910, 916, 922, 938, 966, 984, 986, 1011, 1027, 1063, 1108, 1128, 1194, 1200, 1225, 1256, 1260, 1266, 1273, 1282, 1296, 1319, 1329, 1389, 1402, 1477, 1482, 1489, 1494, 1518, 1641, 1701, 3025, 3039, 3050, 3054, 3067, 3082, 3112, 3118, 3131, 3138, 3146, 3159, 3176, 3242
Zero-point energy: 129.3 kcal/mol
Entropy at 298.15 K (vibrations below 60 cm^-1 counted as 60): 405.2 J/(mol K)
Rotational constants (GHz): 3.338, 0.775, 0.698

23
C=C/C=C\CC1CCC1 C9H14
H 1.8833 1.0988 -0.9514
H -0.3446 2.7836 0.1143
H -1.3947 0.3142 0.6597
H -0.5326 3.1498 -1.6121
C -2.1627 1.8644 -0.6851
C 1.0780 0.5175 -0.4929
H -0.2828 0.7361 -2.1498
H -2.6938 1.8808 -1.6356
C -1.5534 0.4720 -0.4083
C 1.0602 -2.8034 2.4633
C 1.3221 -0.9398 -0.7294
H 0.8855 -2.6611 3.5192
H -2.0505 -0.4018 -0.8230
C 1.3025 -1.9227 0.1849
C -0.7263 2.4109 -0.8374
H 1.2254 -3.8147 2.1157
H 1.0867 0.7519 0.5724
C 1.0726 -1.7693 1.6121
H 0.9026 -0.7728 1.9992
H 1.4728 -2.9387 -0.1542
H -2.7952 2.3053 0.0815
C -0.2509 0.9611 -1.0808
H 1.4958 -1.2220 -1.7625

**C=C/C=C/CCC, C7H12**

Harmonic vibrations (cm^-1): 56, 83, 136, 168, 217, 247, 302, 366, 457, 535, 656, 749, 840, 882, 910, 918, 955, 973, 1032, 1038, 1070, 1122, 1129, 1212, 1254, 1290, 1314, 1317, 1334, 1338, 1390, 1417, 1459, 1486, 1501, 1507, 1516, 1653, 1710, 3015, 3033, 3035, 3057, 3078, 3109, 3116, 3130, 3138, 3147, 3157, 3243
Zero-point energy: 106.9 kcal/mol
Entropy at 298.15 K (vibrations below 60 cm^-1 counted as 60): 380.4 J/(mol K)
Rotational constants (GHz): 12.374, 0.826, 0.820

19
C=C/C=C/CCC C7H12
C -0.3857 -0.2315 1.0123
H -0.1596 -0.0431 2.0663
H 2.3383 1.7365 -1.4776
H -0.2761 -1.3066 0.8522
C 2.3176 0.6590 -1.5978
C 0.5877 0.5031 0.1498
H -2.0685 -0.0079 -0.3024
H 0.6175 1.5842 0.2555
C -2.8124 -0.5663 1.6421
C -1.8337 0.1791 0.7472
H -3.8407 -0.2649 1.4487
H 1.3705 -1.1540 -0.8689
H 3.1176 -0.9926 -2.6391
H -1.9355 1.2557 0.9010
H 3.7906 0.6621 -3.1133
H -2.7423 -1.6421 1.4793
H -2.5988 -0.3761 2.6942
C 1.3943 -0.0749 -0.7499
C 3.1194 0.0803 -2.4996

**C=C/C=C\CCC, C7H12**

Harmonic vibrations (cm^-1): 25, 103, 124, 196, 219, 287, 348, 381, 459, 614, 667, 777, 801, 872, 907, 915, 922, 979, 986, 1027, 1080, 1094, 1107, 1197, 1251, 1283, 1294, 1323, 1358, 1377, 1403, 1419, 1477, 1493, 1498, 1507, 1514, 1642, 1702, 3030, 3036, 3037, 3071, 3090, 3109, 3120, 3136, 3146, 3158, 3178, 3242
Zero-point energy: 107.2 kcal/mol
Entropy at 298.15 K (vibrations below 60 cm^-1 counted as 60): 375.7 J/(mol K)
Rotational constants (GHz): 4.846, 1.336, 1.181

19
C=C/C=C\CCC C7H12
C 0.2618 -1.3887 0.3588
H 2.0309 1.6159 0.0742
C -0.9318 -1.4089 1.3187
C 1.3559 0.8292 -0.2447
H -1.4556 -2.3600 1.2098
C 0.7531 1.0108 -1.5551
H 1.7020 2.8384 -2.0246
H 0.5509 2.1732 -3.3085
H -0.1032 -1.4150 -0.6682
C -1.8986 -0.2594 1.0757
H -2.7320 -0.2904 1.7758
C 1.1498 -0.2056 0.5855
H 0.0587 0.2580 -1.9049
H -1.3987 0.7022 1.1862
C 1.0145 2.0642 -2.3395
H 0.8498 -2.2974 0.5073
H 1.6650 -0.1903 1.5405
H -0.5645 -1.3712 2.3471
H -2.3082 -0.3048 0.0657